Calculated forces (eV/Å, ±0.009) and positions (Å), distorted molecules. Atoms in the order of the SMILES, hydrogens last

C=C(Cl)CO/C=C\Oc1ccccc1

Energy above the relaxed shape: 4.97 eV

Forces:
C1 0.20 8.05 1.97
C2 0.37 -7.02 -0.98
Cl3 1.22 1.43 -0.25
C4 -0.40 -5.05 -4.07
O5 0.43 0.54 -1.09
C6 -0.30 0.74 -0.03
C7 0.69 -0.57 7.32
O8 0.13 -1.53 -1.75
C9 3.57 4.63 -3.01
C10 -3.24 -2.98 3.27
C11 5.28 6.81 -5.02
C12 -1.58 -5.48 0.33
C13 6.15 3.28 -7.34
C14 -3.80 0.76 4.53
H15 -1.56 -2.16 -0.06
H16 -0.34 -0.59 -0.15
H17 0.33 -0.16 2.87
H18 -1.77 3.58 -0.50
H19 2.01 2.02 0.06
H20 -1.53 -0.93 -3.44
H21 -0.04 -0.48 -0.14
H22 -2.28 -6.85 2.41
H23 -2.06 -0.25 2.76
H24 -1.45 3.44 2.26
H25 -0.03 -1.22 0.04

Positions:
C1 -1.28 1.27 -1.78
C2 -0.72 0.24 -2.17
Cl3 -1.75 -1.35 -2.05
C4 0.60 -0.02 -2.79
O5 1.45 1.00 -2.72
C6 2.10 1.12 -1.58
C7 1.96 0.58 -0.42
O8 1.22 -0.51 -0.01
C9 0.28 -0.58 1.03
C10 -0.15 -1.79 1.33
C11 -1.08 -1.91 2.45
C12 -1.34 -0.73 3.15
C13 -1.00 0.44 2.81
C14 -0.02 0.61 1.59
H15 -0.58 2.25 -1.81
H16 -2.21 1.47 -1.29
H17 0.39 -0.11 -3.99
H18 1.14 -1.18 -2.49
H19 2.66 1.97 -1.62
H20 2.60 1.02 0.61
H21 0.22 -2.61 0.76
H22 -1.29 -2.78 2.71
H23 -1.97 -0.86 3.93
H24 -1.27 1.33 3.14
H25 0.26 1.63 1.28

C=C[C@H](NC(C)=O)O/C=C/[S@@](C)=O

Energy above the relaxed shape: 0.15 eV

Forces:
C1 0.01 -0.02 0.02
C2 0.01 -0.01 0.01
C3 -0.02 0.03 0.01
N4 0.03 0.01 -0.02
C5 -0.01 -0.03 0.02
C6 0.01 -0.01 0.00
O7 0.01 0.02 -0.01
O8 0.00 -0.02 0.00
C9 0.00 0.05 -0.01
C10 0.01 -0.04 0.00
S11 0.02 -0.05 -0.03
C12 -0.09 -2.85 -2.16
O13 -0.02 -0.01 0.00
H14 0.00 0.00 0.00
H15 -0.01 0.01 -0.02
H16 0.00 0.00 -0.01
H17 0.00 -0.01 0.00
H18 -0.02 -0.01 0.01
H19 0.00 0.00 0.00
H20 -0.01 0.01 -0.01
H21 0.00 0.01 0.00
H22 0.00 -0.01 -0.01
H23 0.00 0.01 0.01
H24 0.12 3.01 2.24
H25 -0.03 -0.04 -0.05
H26 0.00 -0.07 -0.01

Positions:
C1 1.62 -2.63 2.16
C2 1.21 -1.36 2.19
C3 0.53 -0.65 1.06
N4 -0.75 -0.14 1.49
C5 -1.10 1.18 1.44
C6 -2.46 1.50 2.01
O7 -0.36 2.04 1.00
O8 0.37 -1.57 0.00
C9 0.11 -1.07 -1.24
C10 -0.03 0.21 -1.59
S11 -0.40 0.52 -3.29
C12 1.09 1.46 -3.65
O13 -0.28 -0.76 -4.02
H14 1.48 -3.24 1.29
H15 2.10 -3.07 3.03
H16 1.36 -0.75 3.07
H17 1.11 0.21 0.74
H18 -1.39 -0.80 1.91
H19 -3.12 0.64 2.04
H20 -2.90 2.28 1.41
H21 -2.33 1.88 3.02
H22 0.03 -1.86 -1.97
H23 0.00 1.06 -0.93
H24 1.12 2.26 -3.05
H25 1.95 0.81 -3.48
H26 1.04 1.76 -4.69

COC[SiH2]C[S@](C)=O

Energy above the relaxed shape: 9.28 eV

Forces:
C1 -0.43 -1.28 -22.29
O2 -0.41 0.74 4.71
C3 8.93 -9.13 -2.08
Si4 4.68 1.22 1.38
C5 1.11 -5.69 -0.69
S6 -4.86 3.56 -3.12
C7 9.92 -21.95 -2.06
O8 2.31 -1.00 -0.17
H9 0.08 2.45 2.80
H10 4.16 -3.22 17.51
H11 -3.37 2.16 -0.70
H12 -8.41 6.59 1.60
H13 -1.86 0.84 -0.78
H14 -1.25 -0.19 -0.44
H15 -1.01 -0.61 -0.21
H16 -1.82 0.86 1.27
H17 1.26 3.43 0.34
H18 -2.17 1.26 2.82
H19 1.33 0.90 1.94
H20 -8.19 19.07 -1.82

Positions:
C1 -1.89 -2.58 1.32
O2 -0.84 -1.92 0.41
C3 -0.39 -0.77 1.42
Si4 0.98 -0.11 0.46
C5 0.71 0.28 -1.29
S6 -0.30 1.62 -1.37
C7 0.88 2.98 -1.36
O8 -1.33 1.81 -0.25
H9 -2.07 -3.58 0.57
H10 -1.78 -2.70 2.14
H11 -2.67 -1.96 1.24
H12 -1.09 -0.21 1.45
H13 0.20 -1.26 2.29
H14 1.76 1.04 1.19
H15 2.30 -0.87 0.55
H16 1.66 0.17 -1.97
H17 0.08 -0.83 -1.56
H18 1.58 2.64 -2.43
H19 1.56 2.63 -0.65
H20 0.56 3.72 -1.46

CC/C=C/C(=O)OC[Si](C)(C)C

Energy above the relaxed shape: 0.76 eV

Forces:
C1 0.99 3.17 -1.66
C2 -0.81 -1.05 -0.12
C3 0.39 2.10 1.75
C4 -0.62 -1.94 -0.50
C5 0.44 1.12 -1.68
O6 -0.90 -1.24 2.68
O7 0.55 0.79 -1.00
C8 -1.22 -2.20 2.08
Si9 -1.10 -1.35 0.53
C10 2.98 0.91 -0.26
C11 -1.81 0.55 0.44
C12 1.97 -0.31 2.85
H13 1.13 -1.51 0.74
H14 0.05 -0.59 -0.05
H15 -1.59 -0.44 -0.08
H16 0.06 -0.01 0.21
H17 0.06 -0.09 0.15
H18 0.20 -0.03 -0.50
H19 0.28 0.31 -0.24
H20 -0.12 1.06 -0.83
H21 1.31 0.37 -0.92
H22 -0.05 0.12 0.17
H23 -1.94 0.01 -0.60
H24 -0.19 -0.58 -0.01
H25 0.21 0.00 0.33
H26 0.51 -0.21 -0.02
H27 0.86 0.31 -0.98
H28 -0.15 0.31 -0.06
H29 -2.49 0.10 -1.12
H30 1.00 0.35 -1.31

Positions:
C1 1.52 2.72 3.62
C2 1.97 3.28 2.21
C3 1.81 2.28 1.05
C4 1.34 1.07 1.21
C5 1.23 0.20 0.00
O6 1.59 0.55 -1.15
O7 0.67 -0.98 0.32
C8 0.49 -1.85 -0.83
Si9 -1.25 -1.69 -1.53
C10 -2.53 -2.18 -0.16
C11 -1.50 0.03 -2.08
C12 -1.43 -2.91 -2.99
H13 2.10 1.90 3.85
H14 1.64 3.55 4.33
H15 0.51 2.45 3.59
H16 3.01 3.60 2.22
H17 1.39 4.18 1.95
H18 2.08 2.64 0.08
H19 0.97 0.63 2.14
H20 0.62 -2.87 -0.35
H21 1.22 -1.70 -1.56
H22 -2.35 -1.52 0.69
H23 -3.49 -2.00 -0.51
H24 -2.36 -3.18 0.19
H25 -1.46 0.76 -1.28
H26 -2.53 0.17 -2.49
H27 -0.80 0.34 -2.80
H28 -1.20 -3.93 -2.65
H29 -2.36 -2.89 -3.40
H30 -0.70 -2.65 -3.69